Heats of reaction (computed, isolated molecules, 298.15 K, ±3 kJ/mol):

reaction: type | heat of reaction (kJ/mol) | ΔG (kJ/mol)
- CC(C)CNCN(C)C -> CN(C)CNCC1CC1 + [H][H] (hydrogen): reverse of the opening of the three-membered ring with hydrogen | 155 | 121
- CC1CC1 (methylcyclopropane) + CNCN(C)C -> CN(C)CNCC1CC1 + C (methane): reverse of the exchange of groups with methane | -21 | -13
- CN(C)CNCC1(Cl)CC1 + Cl (hydrogen chloride) -> CN(C)CNCC1CC1 + ClCl (chlorine): reverse of the chlorination of a saturated carbon | 133 | 127
- CN(C)CNCC1CC1Cl + Cl (hydrogen chloride) -> CN(C)CNCC1CC1 + ClCl (chlorine): reverse of the chlorination of a saturated carbon | 117 | 115
- CN(C)CNC(Cl)C=O + Cl (hydrogen chloride) -> CN(C)CNCC=O + ClCl (chlorine): reverse of the chlorination of a saturated carbon | 141 | 139
- CN(C)CNCCO -> CN(C)CNCC=O + [H][H] (hydrogen): reverse of the hydrogenation of the C=O bond | 85 | 46
- COC(O)CNCN(C)C -> CN(C)CNCC=O + CO (methanol): reverse of the addition of methanol to the carbonyl group | 52 | -3
- C=O (formaldehyde) + CCNCN(C)C -> CN(C)CNCC=O + C (methane): reverse of the exchange of groups with methane | -47 | -40
- CN(C)CNC(Cl)CN + Cl (hydrogen chloride) -> CN(C)CNCCN + ClCl (chlorine): reverse of the chlorination of a saturated carbon | 157 | 154
- CCNCN(C)C + CN (methylamine) -> CN(C)CNCCN + C (methane): reverse of the exchange of groups with methane | -25 | -15
- CN(CCl)CNCCN + Cl (hydrogen chloride) -> CN(C)CNCCN + ClCl (chlorine): reverse of the chlorination of a saturated carbon | 140 | 139
- CCN (ethylamine) + CNCN(C)C -> CN(C)CNCCN + C (methane): reverse of the exchange of groups with methane | -25 | -15